Electron affinities of radicals, calculated (isolated molecules, 298.15 K, machine-learned potential, ±0.5 kcal/mol)

{"radical": "C[Si](C)(C)OC=C[CH]C#N", "anion": "C[Si](C)(C)OC=C[CH-]C#N", "electron_affinity_kcal_per_mol": 37.0}
{"radical": "[C]#CC1=NCCO1", "anion": "[C-]#CC1=NCCO1", "electron_affinity_kcal_per_mol": 82.9}
{"radical": "COC(=O)[C]1CC(CO)C(=O)O1", "anion": "COC(=O)[C-]1CC(CO)C(=O)O1", "electron_affinity_kcal_per_mol": 44.4}
{"radical": "COC(=O)C1C[C](CO)C(=O)O1", "anion": "COC(=O)C1C[C-](CO)C(=O)O1", "electron_affinity_kcal_per_mol": 50.9}
{"radical": "COC(=O)C1CC(C[O])C(=O)O1", "anion": "COC(=O)C1CC(C[O-])C(=O)O1", "electron_affinity_kcal_per_mol": 59.8}
{"radical": "[NH]c1ccccc1C(=O)C1CCCNC1", "anion": "[NH-]c1ccccc1C(=O)C1CCCNC1", "electron_affinity_kcal_per_mol": 52.9}
{"radical": "Nc1ccccc1C(=O)[C]1CCCNC1", "anion": "Nc1ccccc1C(=O)[C-]1CCCNC1", "electron_affinity_kcal_per_mol": 47.6}
{"radical": "Nc1ccccc1C(=O)C1CCC[N]C1", "anion": "Nc1ccccc1C(=O)C1CCC[N-]C1", "electron_affinity_kcal_per_mol": 28.6}